Calculated electron affinities of radicals (isolated molecules, 298.15 K, machine-learned potential, ±0.5 kcal/mol):

radical	anion	electron affinity (kcal/mol)
CN(C)C1=N[N]C(C(N)=O)=C1	CN(C)c1cc(C(N)=O)[n-]n1	59.3
CN(C)c1cc(C([NH])=O)[nH]n1	CN(C)c1cc(C([NH-])=O)[nH]n1	76.5